Conformers (computed, gas phase, atoms numbered as in the SMILES, hydrogens last, ±0.4 kJ/mol)

CC(=O)Nc1cc([S@](C)=O)no1

conformer: shape | ΔE (kJ/mol)
1: C1-C2-N4-C5 179°; C2-N4-C5-C6 1°; C6-C7-S8-C9 138° | 0.0
2: C1-C2-N4-C5 1°; C2-N4-C5-C6 0°; C6-C7-S8-C9 130° | 7.4
3: C1-C2-N4-C5 0°; C2-N4-C5-C6 -173°; C6-C7-S8-C9 132° | 11.9

CC(=O)Nc1cc(S)on1

1: C1-C2-N4-C5 180°; C2-N4-C5-C6 -1°; C6-C7-S8-H16 -179° | 0.0
2: C1-C2-N4-C5 180°; C2-N4-C5-C6 0°; C6-C7-S8-H16 0° | 1.9
3: C1-C2-N4-C5 0°; C2-N4-C5-C6 180°; C6-C7-S8-H16 -179° | 12.3
4: C1-C2-N4-C5 -1°; C2-N4-C5-C6 -180°; C6-C7-S8-H16 2° | 15.6
5: C1-C2-N4-C5 1°; C2-N4-C5-C6 -1°; C6-C7-S8-H16 180° | 15.7

CC(=O)Nc1cc([Si](C)(C)C)no1

1: C1-C2-N4-C5 -179°; C2-N4-C5-C6 0°; C6-C7-Si8-C9 180° | 0.0
2: C1-C2-N4-C5 0°; C2-N4-C5-C6 0°; C6-C7-Si8-C9 34° | 10.8
3: C1-C2-N4-C5 0°; C2-N4-C5-C6 -179°; C6-C7-Si8-C9 -61° | 13.3
4: C1-C2-N4-C5 177°; C2-N4-C5-C6 -178°; C6-C7-Si8-C9 -180° | 27.2

CC(=O)Oc1cc(-c2ccc(Cl)cc2)on1

1: C1-C2-O4-C5 179°; C2-O4-C5-C6 -25°; C6-C7-C8-C9 178° | 0.0
2: C1-C2-O4-C5 179°; C2-O4-C5-C6 1°; C6-C7-C8-C9 -1° | 0.1
3: C1-C2-O4-C5 -12°; C2-O4-C5-C6 130°; C6-C7-C8-C9 172° | 16.4

CC(=O)Oc1cc(-c2ccc(F)cc2)no1

1: C1-C2-O4-C5 179°; C2-O4-C5-C6 0°; C6-C7-C8-C9 180° | 0.0
2: C1-C2-O4-C5 178°; C2-O4-C5-C6 100°; C6-C7-C8-C9 -164° | 6.7
3: C1-C2-O4-C5 -4°; C2-O4-C5-C6 114°; C6-C7-C8-C9 7° | 18.2
4: C1-C2-O4-C5 5°; C2-O4-C5-C6 -113°; C6-C7-C8-C9 12° | 18.3

CC(=O)Oc1cc(-c2cccs2)no1

1: C1-C2-O4-C5 180°; C2-O4-C5-C6 1°; C6-C7-C8-C9 0° | 0.0
2: C1-C2-O4-C5 180°; C2-O4-C5-C6 0°; C6-C7-C8-C9 180° | 2.3
3: C1-C2-O4-C5 177°; C2-O4-C5-C6 103°; C6-C7-C8-C9 5° | 6.7
4: C1-C2-O4-C5 -177°; C2-O4-C5-C6 -101°; C6-C7-C8-C9 169° | 8.5